Computed acidities (isolated molecules, 298.15 K, ±0.6 kcal/mol)

CCC(NC(=O)c1ccccc1)C(C)(C)C:

| ion formed | atom | deprotonation enthalpy (kcal/mol) |
| --- | --- | --- |
| CCC([N-]C(=O)c1ccccc1)C(C)(C)C | N | 350.0 |

CCC(NC(=O)c1ccccc1)C(F)(F)F:

| ion formed | atom | deprotonation enthalpy (kcal/mol) |
| --- | --- | --- |
| CCC([N-]C(=O)c1ccccc1)C(F)(F)F | N | 342.0 |

CCC(NC(=O)c1ccccc1)C(N)=O:

| ion formed | atom | deprotonation enthalpy (kcal/mol) |
| --- | --- | --- |
| CCC([N-]C(=O)c1ccccc1)C(N)=O | N | 340.4 |
| CCC(NC(=O)c1ccccc1)C([NH-])=O | N | 346.6 |
| CC[C-](NC(=O)c1ccccc1)C(N)=O | C | 362.5 |